# Computed geometry (isolated molecules, Å, at the energy minimum)

19
C5H11NOS
C -0.5066 0.5430 0.8553
H 2.0624 -1.4328 1.1815
C -0.6969 1.9628 1.3302
H 0.1680 -0.4370 -3.2837
H 1.6987 -0.7559 -1.1445
H -0.5707 2.0152 2.4091
C 1.0516 -1.1987 0.8541
O 0.8002 0.1391 1.2389
H -1.6876 0.6770 -0.9436
H 0.0244 1.1162 -1.1425
H 1.0802 -2.4086 -0.9283
S -0.7367 -1.2566 -2.6956
N -0.4048 -0.9558 -1.0656
H -1.2350 -0.1238 1.3350
C 0.9315 -1.3676 -0.6468
C -0.6714 0.4185 -0.6505
H 0.3469 -1.8706 1.3564
H -1.6940 2.3201 1.0764
H 0.0398 2.6156 0.8644
SMILES: C[C@H]1CN(S)CCO1

22
C7H12N2O
H 1.3130 1.6919 2.5770
C 0.6623 -0.8435 -0.6646
H 0.2451 -1.8116 -0.3646
H 1.7317 -0.9540 -0.8337
O -0.9991 0.3937 0.5601
C 0.9307 -0.2767 1.7674
H -1.7545 0.3204 -2.7055
N 0.0439 -0.3773 -1.9115
C 0.3997 0.1785 0.4256
N 0.7109 -1.6087 -3.9854
C 0.7720 0.7842 2.8458
H -1.9406 -1.0171 -1.5479
H 0.8733 1.1263 0.1341
H 1.1620 0.4317 3.7986
H 1.9845 -0.5371 1.6464
H -1.0866 1.8426 -0.9065
C -1.3889 -0.0976 -1.7697
H -2.6171 1.0634 -0.4432
H 0.4032 -1.1890 2.0524
H -0.2761 1.0424 2.9784
C 0.3916 -1.0549 -3.0148
C -1.5610 0.8924 -0.6384
SMILES: CC[C@H]1CN(C#N)CCO1

24
C7H13NO3
C -0.8036 0.3111 0.0847
H -3.5861 0.3965 0.0499
C 2.3610 -0.0049 -1.6394
H 2.1463 -2.0799 -0.0632
C 1.5594 -1.2605 0.3383
C 0.5486 0.8769 -0.3108
H -1.2436 -0.1873 -0.7910
H 0.2033 -2.4369 1.5228
H 0.4610 1.5336 -1.1717
H -1.2885 1.8396 1.4782
O 3.2466 -1.0288 -1.7391
N 1.4538 -0.2060 -0.6561
O 2.3974 0.9539 -2.3800
H -0.2925 -2.2211 -0.1721
C -3.1214 0.8434 0.9292
H 2.0528 -0.8771 1.2371
C -1.7399 1.3850 0.5939
H -1.8124 2.1636 -0.1682
H 0.9551 1.4488 0.5309
H -3.7753 1.6367 1.2869
C 0.1637 -1.7312 0.6958
H -3.0548 0.0794 1.7001
H 3.8160 -0.7821 -2.4753
O -0.6468 -0.6530 1.1193
SMILES: CC[C@H]1CN(C(=O)O)CCO1

27
C8H15NO3
H -0.4364 -3.9895 1.0458
H 1.6696 -1.0490 -1.1541
N -0.0467 0.9078 -0.4122
H 2.9703 -0.5272 -0.0579
H -0.3912 -1.4870 2.8171
H -0.5616 -3.9814 2.8030
C 1.8958 -0.5084 -0.2277
C -0.7791 1.8164 -1.1090
O -0.0043 2.5654 -1.9238
H 0.9343 -3.4643 2.0215
C 1.4041 0.9209 -0.3441
H 1.8047 1.3881 -1.2375
C -0.6627 -2.0161 1.9014
O -1.9832 1.9378 -1.0388
H -1.4488 2.9717 -3.3587
H 1.7334 1.4899 0.5319
C -0.1507 -3.4478 1.9478
H -0.0020 4.0163 -3.3145
H -0.5451 0.6620 1.6114
C -0.7431 3.4947 -2.7191
H -0.3419 -1.7639 -0.2130
H -1.7528 -2.0067 1.8350
C -0.6986 0.1605 0.6485
H -1.2861 4.1910 -2.0862
O 1.2999 -1.1702 0.8708
C -0.1141 -1.2382 0.7255
H -1.7635 0.1270 0.4366
SMILES: CC[C@H]1CN(C(=O)OC)CCO1